## Bond strengths (calculated, isolated molecules, 298.15 K, ±0.6 kcal/mol)

### CSc1nc([Si](C)(C)CNO)c(SC)[nH]1

bond: radicals formed; bond dissociation enthalpy (kcal/mol)
- C-Si: CSc1[c]nc(SC)[nH]1 + C[Si](C)CNO; 113.4
- C-H: [CH2][Si](C)(CNO)c1nc(SC)[nH]c1SC + [H] (hydrogen atom); 100.8
- C-H: [CH2]Sc1[nH]c(SC)nc1[Si](C)(C)CNO + [H] (hydrogen atom); 95.6
- C-H: [CH2]Sc1nc([Si](C)(C)CNO)c(SC)[nH]1 + [H] (hydrogen atom); 95.3
- C-S: CSc1nc([Si](C)(C)CNO)[c][nH]1 + C[S]; 94.8
- C-Si: CSc1nc([Si](C)CNO)c(SC)[nH]1 + [CH3] (methyl radical); 92.0
- C-S: C[S] + CSc1[nH][c]nc1[Si](C)(C)CNO; 91.0
- C-H: CSc1nc([Si](C)(C)[CH]NO)c(SC)[nH]1 + [H] (hydrogen atom); 86.1
- C-Si: CSc1nc([Si](C)C)c(SC)[nH]1 + [CH2]NO; 84.8
- N-H: CSC1=NC([Si](C)(C)CNO)=C(SC)[N]1 + [H] (hydrogen atom); 80.1
- N-H: CSc1nc([Si](C)(C)C[N]O)c(SC)[nH]1 + [H] (hydrogen atom); 78.8
- O-H: CSc1nc([Si](C)(C)CN[O])c(SC)[nH]1 + [H] (hydrogen atom); 73.9
- C-N: [CH2][Si](C)(C)c1nc(SC)[nH]c1SC + [NH]O; 67.6
- C-S: [CH3] (methyl radical) + CSc1[nH]c([S])nc1[Si](C)(C)CNO; 66.1
- N-O: CSc1nc([Si](C)(C)C[NH])c(SC)[nH]1 + [OH] (hydroxyl radical); 59.9
- C-S: CSc1nc([Si](C)(C)CNO)c([S])[nH]1 + [CH3] (methyl radical); 58.3

### CC(C=NO)Oc1cccc2nnccc12

- C-H: CC(C=NO)Oc1cc[c]c2nnccc12 + [H] (hydrogen atom); 116.3
- C-H: CC(C=NO)Oc1[c]ccc2nnccc12 + [H] (hydrogen atom); 113.3
- C-H: CC(C=NO)Oc1c[c]cc2nnccc12 + [H] (hydrogen atom); 112.6
- C-H: CC(C=NO)Oc1cccc2nnc[c]c12 + [H] (hydrogen atom); 112.3
- C-H: CC(C=NO)Oc1cccc2nn[c]cc12 + [H] (hydrogen atom); 110.6
- C-H: CC([C]=NO)Oc1cccc2nnccc12 + [H] (hydrogen atom); 106.0
- C-O: CC([O])C=NO + [c]1cccc2nnccc12; 104.4
- C-H: [CH2]C(C=NO)Oc1cccc2nnccc12 + [H] (hydrogen atom); 103.4
- C-C: C[CH]Oc1cccc2nnccc12 + [CH]=NO; 93.5
- O-H: CC(C=N[O])Oc1cccc2nnccc12 + [H] (hydrogen atom); 84.0
- C-H: C[C](C=NO)Oc1cccc2nnccc12 + [H] (hydrogen atom); 83.8
- C-C: [CH3] (methyl radical) + ON=C[CH]Oc1cccc2nnccc12; 76.7
- N-O: CC(C=[N])Oc1cccc2nnccc12 + [OH] (hydroxyl radical); 62.4
- C-O: C[CH]C=NO + [O]c1cccc2nnccc12; 48.0